# Electron affinities of radicals (calculated, isolated molecules, 298.15 K, ±0.019 eV)

radical	anion	electron affinity (eV)
[CH2]C(=O)C(Cl)Cl	[CH2-]C(=O)C(Cl)Cl	2.443
CC(=O)[C](Cl)Cl	CC(=O)[C-](Cl)Cl	2.133
[CH2]C(=O)NC(Cl)Cl	[CH2-]C(=O)NC(Cl)Cl	2.319
CC(=O)[N]C(Cl)Cl	CC(=O)[N-]C(Cl)Cl	3.676